Reaction enthalpies from bond strengths, calculated (isolated molecules, 298.15 K, bond dissociation enthalpies in kcal/mol, machine-learned potential, ±0.6 kcal/mol)

C#Cc1cc(C2CC2)nc(C#C)n1 + hydrogen bromide, Br → bromoacetylene, C#CBr + C#Cc1nccc(C2CC2)n1
Broken: C-C in C#Cc1cc(C2CC2)nc(C#C)n1 132.3, Br-H in hydrogen bromide, Br 87.2
Formed: C-Br in bromoacetylene, C#CBr 95.3, C-H in C#Cc1nccc(C2CC2)n1 106.9
ΔH = 219.5 - 202.2 = 17.3 kcal/mol